## Reaction enthalpies from bond strengths, computed (gas phase, 298.15 K, bond dissociation enthalpies in kJ/mol, ±2 kJ/mol)

OCC(Cl)Cc1ccc(F)cc1 + O (water) → OCC(O)Cc1ccc(F)cc1 + Cl (hydrogen chloride); broken C-Cl in OCC(Cl)Cc1ccc(F)cc1 364.5, O-H in O (water) 496.4; formed C-O in OCC(O)Cc1ccc(F)cc1 410.7, Cl-H in Cl (hydrogen chloride) 431.1; ΔH 860.9 - 841.8 = 19.1 kJ/mol